**Geometry (calculated, isolated molecules, Å, at the energy minimum)**

18
C7H9NO
C 0.6174 0.4242 1.5367
C -1.0789 1.3823 -1.3976
C -1.6591 -1.8070 -0.0434
C -0.2250 0.5383 -0.8176
H 1.9001 0.2728 -0.9373
H 0.9691 -1.0875 -1.5353
C 1.0007 0.0013 -1.4899
N -2.5692 -2.2214 -0.6329
H 1.1450 -1.5084 2.1884
H 2.1110 -0.1026 2.9059
O -0.6412 -1.3804 0.6238
H -1.4295 0.5064 0.9431
C 1.3285 -0.4465 2.2465
H 0.8148 1.4870 1.6064
H -1.9654 1.7271 -0.8833
H 1.0802 0.3869 -2.5030
C -0.4878 0.0812 0.5907
H -0.9108 1.7462 -2.4014
SMILES: C=C[C@H](OC#N)C(=C)C

21
C6H10N2O3
C -0.2337 -0.4267 1.7871
H 0.0397 0.5106 2.2742
N 2.0735 0.7620 -2.2930
H -2.3454 -0.0226 1.8990
C 0.7969 -0.8105 0.7486
H 1.7962 -0.7784 1.1684
H -1.4390 1.8112 0.6518
C -1.5917 -0.2674 1.1459
O -0.3754 1.4650 -1.8362
H -0.2602 -1.2067 2.5464
H -2.7576 -1.4314 0.0973
H 2.8794 0.6173 -2.8705
C -1.5023 0.8521 0.1321
O -1.9045 -1.5094 0.5282
H -2.3858 0.9006 -0.5035
O 2.8573 -0.7936 -0.8504
H 1.2647 1.2843 -2.5927
C -0.3123 0.8093 -0.8053
H 0.6193 -1.8267 0.4033
C 1.9864 -0.0269 -1.2077
N 0.7944 0.0880 -0.4230
SMILES: NC(=O)N1CC[C@H](O)CC1=O